Calculated electron affinities of radicals (isolated molecules, 298.15 K, machine-learned potential, ±1.7 kJ/mol)

| radical | anion | electron affinity (kJ/mol) |
| --- | --- | --- |
| COCC[NH] | COCC[NH-] | 75 |
| COC[NH] | COC[NH-] | 120 |
| CO[CH]C(=O)O | CO[CH-]C(=O)O | 135 |
| CO[CH]C=O | CO[CH-]C=O | 143 |
| COCCOC[S] | COCCOC[S-] | 225 |
| COCC([O])=O | COCC(=O)[O-] | 349 |